Bonds broken and formed (computed, isolated molecules, 298.15 K, bond dissociation enthalpies in kJ/mol, ±2 kJ/mol)

CC(=O)c1cc(C=O)[nH]n1 + hydrogen peroxide, OO → water, O + CC(=O)c1cc(C(=O)O)[nH]n1; broken H-C in CC(=O)c1cc(C=O)[nH]n1 387.9, O-O in hydrogen peroxide, OO 209.5; formed H-O in water, O 496.4, C-O in CC(=O)c1cc(C(=O)O)[nH]n1 464.4; ΔH 597.4 - 960.8 = -363.4 kJ/mol